# Heats of reaction (computed, gas phase, 298.15 K, ±0.03 eV)

{"reaction": "CSC(C=O)CC=O + chlorine (ClCl) -> O=CCC(C=O)SCCl + hydrogen chloride (Cl)", "type": "chlorination of a saturated carbon", "delta_h_ev": -1.149}